Reaction enthalpies from bond strengths (computed, isolated molecules, 298.15 K, bond dissociation enthalpies in kJ/mol, machine-learned potential, ±2 kJ/mol)

CS(=O)(=O)c1ncccc1S + CCl -> CS + CS(=O)(=O)c1ncccc1Cl
Broken: S-C in CS(=O)(=O)c1ncccc1S 375.9, C-Cl in CCl 349.7
Formed: S-C in CS 311.1, C-Cl in CS(=O)(=O)c1ncccc1Cl 396.2
ΔH = 725.6 - 707.3 = 18.3 kJ/mol